Bond strengths (computed, gas phase, 298.15 K, from a machine-learned potential, ±2 kJ/mol)

CCNC(=O)NCO:

bond	radicals formed	bond dissociation enthalpy (kJ/mol)
C-C	methyl radical ([CH3]) + [CH2]NC(=O)NCO	352
C-N	ethyl radical ([CH2]C) + [NH]C(=O)NCO	385
C-N	CCNC([NH])=O + [CH2]O	392
C-H	C[CH]NC(=O)NCO + hydrogen atom ([H])	393
C-O	[CH2]NC(=O)NCC + hydroxyl radical ([OH])	395
C-H	CCNC(=O)N[CH]O + hydrogen atom ([H])	398
C-N	CCN[C]=O + [NH]CO	403
C-N	CC[NH] + O=[C]NCO	404
C-H	[CH2]CNC(=O)NCO + hydrogen atom ([H])	428
N-H	CC[N]C(=O)NCO + hydrogen atom ([H])	434
N-H	CCNC(=O)[N]CO + hydrogen atom ([H])	435
O-H	CCNC(=O)NC[O] + hydrogen atom ([H])	453

CCNC(=O)N[N+](=O)[O-]:

bond	radicals formed	bond dissociation enthalpy (kJ/mol)
N-N	CCNC([NH])=O + O=[N+][O-]	208
C-C	methyl radical ([CH3]) + [CH2]NC(=O)N[N+](=O)[O-]	354
C-H	C[CH]NC(=O)N[N+](=O)[O-] + hydrogen atom ([H])	391
C-N	CCN[C]=O + [NH][N+](=O)[O-]	392
C-N	ethyl radical ([CH2]C) + [NH]C(=O)N[N+](=O)[O-]	418
C-N	CC[NH] + O=[C]N[N+](=O)[O-]	424
C-H	[CH2]CNC(=O)N[N+](=O)[O-] + hydrogen atom ([H])	430
N-H	CCNC(=O)[N][N+](=O)[O-] + hydrogen atom ([H])	441
N-H	CC[N]C(=O)N[N+](=O)[O-] + hydrogen atom ([H])	468